**Conformers (computed, gas phase, atoms numbered as in the SMILES, hydrogens last, ±0.1 kcal/mol)**

FC[C@@H]1[C@@H]2CCC[C@H]12:

conformer: shape; energy above the lowest (kcal/mol)
- 1: F1-C2-C3-C4 -73°; 0.00
- 2: F1-C2-C3-C4 40°; 3.81

19
FC[C@@H]1[C@@H]2CCC[C@H]12 conformer 1, 0.00 kcal/mol
F 2.097 1.771 0.841
C 1.112 0.908 1.326
C 1.200 -0.405 0.623
C 0.780 -0.614 -0.808
C -0.104 0.414 -1.483
C -1.377 0.539 -0.619
C -1.392 -0.676 0.333
C 0.003 -1.270 0.303
H 1.293 0.790 2.394
H 0.157 1.404 1.186
H 2.081 -0.969 0.901
H 1.452 -1.191 -1.426
H 0.397 1.375 -1.606
H -0.355 0.051 -2.480
H -2.273 0.562 -1.237
H -1.372 1.472 -0.058
H -2.088 -1.433 -0.030
H -1.718 -0.402 1.337
H 0.105 -2.327 0.503

19
FC[C@@H]1[C@@H]2CCC[C@H]12 conformer 2, 3.81 kcal/mol
F 1.712 1.166 -0.228
C 1.943 0.178 0.718
C 0.755 -0.707 0.965
C -0.206 -1.252 -0.055
C -0.357 -0.579 -1.407
C -0.911 0.843 -1.153
C -1.168 0.979 0.366
C -0.693 -0.305 1.021
H 2.785 -0.416 0.360
H 2.234 0.682 1.640
H 1.020 -1.434 1.727
H -0.425 -2.309 0.006
H -1.055 -1.164 -2.006
H 0.583 -0.544 -1.957
H -1.837 0.993 -1.707
H -0.208 1.596 -1.493
H -0.673 1.860 0.775
H -2.234 1.090 0.567
H -1.263 -0.679 1.860

CCCc1nnc(CCOC)o1:

conformer: shape | energy above the lowest (kcal/mol)
- 1: C1-C2-C3-C4 179°; C2-C3-C4-N5 114°; N6-C7-C8-C9 1°; C7-C8-C9-O10 -180°; C8-C9-O10-C11 -180° | 0.00
- 2: C1-C2-C3-C4 63°; C2-C3-C4-N5 -114°; N6-C7-C8-C9 -72°; C7-C8-C9-O10 -62°; C8-C9-O10-C11 175° | 0.31
- 3: C1-C2-C3-C4 61°; C2-C3-C4-N5 -121°; N6-C7-C8-C9 -85°; C7-C8-C9-O10 -63°; C8-C9-O10-C11 178° | 0.32
- 4: C1-C2-C3-C4 -62°; C2-C3-C4-N5 -90°; N6-C7-C8-C9 77°; C7-C8-C9-O10 60°; C8-C9-O10-C11 -175° | 0.48
- 5: C1-C2-C3-C4 60°; C2-C3-C4-N5 78°; N6-C7-C8-C9 -5°; C7-C8-C9-O10 180°; C8-C9-O10-C11 179° | 0.57

CC#CCOCOCCc1ccccc1:

- 1: C3-C4-O5-C6 177°; C4-O5-C6-O7 65°; O5-C6-O7-C8 66°; C6-O7-C8-C9 -156°; O7-C8-C9-C10 63° | 0.00
- 2: C3-C4-O5-C6 179°; C4-O5-C6-O7 66°; O5-C6-O7-C8 67°; C6-O7-C8-C9 -156°; O7-C8-C9-C10 62° | 0.00
- 3: C3-C4-O5-C6 -66°; C4-O5-C6-O7 -66°; O5-C6-O7-C8 -68°; C6-O7-C8-C9 -179°; O7-C8-C9-C10 179° | 0.42
- 4: C3-C4-O5-C6 89°; C4-O5-C6-O7 -62°; O5-C6-O7-C8 -67°; C6-O7-C8-C9 177°; O7-C8-C9-C10 65° | 1.13
- 5: C3-C4-O5-C6 90°; C4-O5-C6-O7 -62°; O5-C6-O7-C8 -66°; C6-O7-C8-C9 179°; O7-C8-C9-C10 68° | 1.20

C#C[C@H]1C(=O)NC(=O)[C@H]1c1ccc([N+](=O)[O-])cc1:

- 1: C7-C9-C10-C11 35°; C12-C13-N14-O15 -178° | 0.00
- 2: C7-C9-C10-C11 56°; C12-C13-N14-O15 0° | 0.08

COCCNC(=O)[C@H](N)CC(C)=O:

- 1: C1-O2-C3-C4 167°; O2-C3-C4-N5 -63°; C3-C4-N5-C6 -82°; C4-N5-C6-O7 -14°; N5-C6-C8-N9 -24°; hydrogen bond N5-H···N9 2.16 Å; hydrogen bond N9-H···O13 2.25 Å | 0.00
- 2: C1-O2-C3-C4 -179°; O2-C3-C4-N5 59°; C3-C4-N5-C6 71°; C4-N5-C6-O7 11°; N5-C6-C8-N9 -159°; hydrogen bond N5-H···O13 2.08 Å | 1.68
- 3: C1-O2-C3-C4 -71°; O2-C3-C4-N5 -53°; C3-C4-N5-C6 -149°; C4-N5-C6-O7 -2°; N5-C6-C8-N9 -23°; hydrogen bond N9-H···O13 2.24 Å | 2.16
- 4: C1-O2-C3-C4 177°; O2-C3-C4-N5 -63°; C3-C4-N5-C6 -92°; C4-N5-C6-O7 -4°; N5-C6-C8-N9 -19° | 3.25

CP(C)[N@]1C[C@H]1C(F)F:

- 1: C1-P2-N4-C5 161°; C5-C6-C7-F8 -89° | 0.00
- 2: C1-P2-N4-C5 -94°; C5-C6-C7-F8 -101° | 1.30

19
CP(C)[N@]1C[C@H]1C(F)F conformer 1, 0.00 kcal/mol
C -1.702 -1.369 -0.357
P -1.133 -0.122 0.849
C -0.611 -1.226 2.207
N 0.447 0.146 0.155
C 1.110 1.395 0.548
C 0.509 1.259 -0.791
C 1.366 0.997 -1.981
F 1.772 2.171 -2.532
F 0.646 0.346 -2.933
H -2.650 -1.786 -0.017
H -0.968 -2.166 -0.472
H -1.867 -0.892 -1.322
H 0.039 -2.019 1.838
H -0.085 -0.650 2.967
H -1.497 -1.663 2.668
H 0.598 2.045 1.247
H 2.182 1.322 0.669
H -0.399 1.816 -1.000
H 2.242 0.397 -1.744

19
CP(C)[N@]1C[C@H]1C(F)F conformer 2, 1.30 kcal/mol
C 1.029 -0.313 2.340
P 0.161 0.786 1.168
C -1.565 0.385 1.611
N 0.283 -0.240 -0.238
C 1.443 0.035 -1.102
C 0.089 0.447 -1.512
C -0.682 -0.319 -2.543
F -0.595 0.337 -3.733
F -0.166 -1.556 -2.726
H 0.890 0.070 3.351
H 2.096 -0.313 2.124
H 0.647 -1.332 2.279
H -2.246 0.842 0.893
H -1.784 0.804 2.593
H -1.725 -0.692 1.628
H 1.887 -0.842 -1.547
H 2.122 0.823 -0.798
H -0.146 1.506 -1.495
H -1.737 -0.429 -2.295